Binding of pairs of molecules (calculated, isolated molecules, best geometry found, against the relaxed molecules far apart, ±0.4 kJ/mol):

pair: binding energy (kJ/mol); closest contact
BCC(C)(C)C with benzene, c1ccccc1: 19.7; H···H 2.73 Å
dimethyl ether, COC with chlorobenzene, Clc1ccccc1: 13.6; O···H 2.98 Å
CN(C)C1C=C1 with aniline, Nc1ccccc1: 26.6; N···H 2.07 Å
CC(C)(C)C=S with pyridine, c1ccncc1: 16.8; H···N 2.54 Å
C=CC(=C)Br with ethylene, C=C: 8.1; C···H 2.95 Å
FC(F)/C=C/P with chloromethane, CCl: 13.6; F···H 2.61 Å
[C-]#[N+]CC=C with acetaldehyde, CC=O: 21.8; H···O 2.31 Å
O=C(C[SiH3])CCl with formamide, NC=O: 43.9; O···H 1.96 Å